Calculated geometry (gas phase, Å, at the energy minimum)

27
C9H12BNO4
C -2.631 0.506 -1.730
C 2.316 0.348 1.088
O -0.243 0.898 -2.821
H 1.450 -1.036 -2.647
H -2.630 1.043 -2.677
C 1.975 0.062 -0.225
C 1.062 -0.948 -0.529
N 2.122 -0.116 3.460
H -0.978 0.476 0.359
C -0.436 -0.155 -2.269
C 1.743 -0.367 2.142
H 2.459 0.818 3.624
O -3.236 2.573 -0.432
H 1.439 -0.385 4.148
O -1.509 1.271 0.475
H 3.027 1.136 1.301
C 0.497 -1.663 0.526
H 2.409 0.644 -1.027
H -3.056 3.099 0.350
H -0.221 -2.445 0.316
C 0.625 -1.180 -1.955
O -1.618 -0.527 -1.750
H -3.575 -0.029 -1.643
C 0.831 -1.381 1.844
H 0.385 -1.952 2.648
H 0.217 -2.182 -2.071
B -2.422 1.488 -0.505
SMILES: Nc1ccc(CC(=O)OCB(O)O)cc1

26
C10H12ClNO2
O -1.093 0.979 -1.364
H -1.243 -0.943 1.540
C 1.687 0.279 2.741
C -1.047 -1.919 -3.611
H 0.307 -0.307 -3.152
H -0.576 -2.652 -2.967
C -1.279 -0.289 -1.749
O -1.792 -1.142 -1.066
C 1.714 1.481 2.029
C -0.395 0.939 0.969
H 2.540 2.166 2.170
H -2.112 -2.120 -3.652
C -1.480 1.286 0.001
H 0.567 -1.515 3.113
Cl -0.400 -2.161 -5.257
C -0.764 -0.508 -3.147
C -0.420 -0.257 1.684
H -2.401 0.754 0.228
N 2.690 -0.021 3.662
H -1.222 0.223 -3.812
H -1.665 2.356 -0.019
H 0.721 2.737 0.614
C 0.604 -0.584 2.562
H 3.575 0.418 3.472
H 2.798 -1.003 3.853
C 0.685 1.801 1.158
SMILES: Nc1ccc(COC(=O)CCCl)cc1

27
C10H13NO3
H -3.020 2.227 -0.683
H 0.879 0.776 2.136
C -1.409 0.991 1.171
C 1.279 -2.035 0.301
H 2.773 -2.937 -3.245
C 1.706 0.232 -0.340
C 1.876 -2.486 -0.866
C 2.308 -0.210 -1.508
C 0.518 -0.205 1.838
H -2.235 3.451 1.065
C 1.183 -0.673 0.583
H 1.949 -3.547 -1.064
H 2.716 0.507 -2.210
O -3.192 3.357 1.044
H -3.332 0.866 2.036
H 0.662 -0.915 2.647
C 2.398 -1.575 -1.787
O -0.924 -0.141 1.687
H 0.882 -2.755 1.005
H -3.171 0.027 0.502
C -3.446 2.169 0.323
H 1.628 1.292 -0.142
C -2.907 0.941 1.034
H 3.076 -1.363 -3.689
O -0.725 1.942 0.864
H -4.526 2.088 0.227
N 3.056 -2.024 -2.931
SMILES: Nc1ccc(COC(=O)CCO)cc1

27
C10H10F3NO3
C 0.418 0.846 -1.614
C 1.242 0.173 -2.695
H 0.598 0.321 3.653
H 1.532 -0.813 -2.340
O 0.774 1.780 -0.952
H 0.644 0.049 -3.596
C -1.525 -1.952 2.313
O 2.443 0.882 -2.952
H -2.615 0.397 -0.777
H -0.473 -3.024 4.415
C -1.619 0.656 -0.432
C -1.290 -0.035 0.852
C -0.085 -0.133 2.946
O -0.751 0.208 -1.510
C -1.843 -1.282 1.142
N -0.359 -2.025 4.435
H 0.039 1.491 1.557
C 2.371 1.765 -3.959
H -1.969 -2.915 2.524
H 0.513 -1.759 4.860
C -0.407 0.530 1.772
F 1.341 2.606 -3.838
F 3.490 2.458 -3.985
F 2.225 1.160 -5.146
H -2.531 -1.736 0.441
H -1.525 1.735 -0.345
C -0.637 -1.384 3.230
SMILES: Nc1ccc(COC(=O)COC(F)(F)F)cc1

25
C7H13BO4
H -1.073 2.745 0.441
H -2.744 0.963 2.244
H 2.592 0.632 -0.860
O -3.428 1.626 2.072
O -0.731 0.119 -0.772
C 2.143 -2.359 -0.147
H 4.020 -1.904 -1.333
H 2.067 -0.535 -2.087
H -4.718 3.400 1.084
C -1.240 0.667 0.333
O -3.970 3.285 0.494
H 3.924 -1.160 0.272
O -1.228 0.113 1.414
C 1.288 -1.071 -0.120
C 2.340 -0.410 -1.039
C -0.128 -1.183 -0.613
H -1.957 2.206 -0.969
C -1.822 2.025 0.093
C 3.345 -1.493 -0.587
H 2.228 -2.932 0.773
B -3.138 2.303 0.936
H 1.303 -0.624 0.873
H -0.739 -1.779 0.062
H 1.821 -3.021 -0.952
H -0.154 -1.614 -1.612
SMILES: O=C(CB(O)O)OCC1CCC1

15
C3H6BBrO4
H -3.208 1.079 1.509
H 2.184 -0.123 -2.513
C 1.110 0.229 -0.700
Br 0.391 -1.845 -2.438
B -1.482 0.361 1.016
O 0.846 1.382 -0.921
H -1.370 -0.895 -0.487
O 0.836 -0.417 0.436
C 0.057 0.337 1.397
H 2.497 -1.343 -1.226
O -2.291 1.130 1.787
C 1.767 -0.691 -1.692
O -2.009 -0.371 0.003
H 0.213 -0.178 2.342
H 0.460 1.344 1.485
SMILES: O=C(CBr)OCB(O)O